# Geometry and vibrations, calculated (isolated molecules, Å, at the energy minimum)

## C[C@H]1CCC(=O)[C@H](C(F)(F)F)C1, C8H11F3O

23
C[C@H]1CCC(=O)[C@H](C(F)(F)F)C1
H 1.5778 -0.7656 1.8095
C -0.9296 -0.3067 -0.5797
C 1.2053 -0.3732 0.8638
C 0.2342 1.8634 0.0169
C 1.0474 1.1373 1.0565
C -2.2742 -0.9882 -0.7864
O 1.5078 1.6800 2.0337
C 2.2981 -0.6892 -0.1357
H -0.3688 -0.3527 -1.5160
H -2.8439 -0.4975 -1.5747
H -2.8672 -0.9514 0.1292
H -1.6706 1.6811 -0.9780
H 0.0306 -2.0721 0.2336
H -1.7030 1.2208 0.7150
C -1.1085 1.1601 -0.2021
F 3.4642 -0.1604 0.2421
H -0.7407 -1.0386 1.4193
C -0.1366 -1.0299 0.5080
H 0.7963 1.8628 -0.9196
H -2.1476 -2.0347 -1.0624
F 2.0422 -0.2271 -1.3701
H 0.1095 2.8926 0.3450
F 2.4772 -2.0107 -0.2479

Harmonic vibrations (cm^-1): 47, 74, 109, 142, 212, 232, 245, 286, 299, 343, 388, 418, 454, 505, 533, 562, 581, 713, 740, 761, 805, 838, 897, 924, 965, 982, 1028, 1054, 1084, 1117, 1146, 1162, 1179, 1213, 1227, 1270, 1282, 1285, 1316, 1335, 1351, 1366, 1385, 1403, 1413, 1419, 1479, 1491, 1504, 1508, 1508, 1777, 3020, 3030, 3031, 3053, 3053, 3083, 3091, 3094, 3106, 3116, 3127
Zero-point energy: 116.0 kcal/mol
Entropy at 298.15 K (vibrations below 60 cm^-1 counted as 60): 434.5 J/(mol K)
Rotational constants (GHz): 1.264, 0.812, 0.612

## C[C@H]1CCC(=O)[C@@H](C(F)(F)F)C1, C8H11F3O

23
C[C@H]1CCC(=O)[C@@H](C(F)(F)F)C1
C -1.1459 -0.3838 0.6530
C -2.6548 -0.3047 0.6181
H 1.1640 -1.1156 -2.7619
H -0.9036 -1.3625 1.0772
C -0.5160 0.6754 1.5513
H 1.3672 1.6405 -0.2461
C 0.9831 -0.4166 -0.7164
C 1.5750 0.6585 0.1893
O -1.1571 1.5183 2.1310
H -0.9656 -1.0752 -1.3812
H 1.2336 -1.3957 -0.2915
H 1.2691 -0.3473 2.0708
C 1.5648 -0.3322 -2.1194
F -3.0953 0.8415 0.0993
F -3.1512 -1.2953 -0.1463
H 2.6597 0.5555 0.2359
H -0.8110 0.6666 -1.1983
H 1.3251 0.6306 -2.5733
F -3.1928 -0.4476 1.8287
H 1.3495 1.4145 2.2288
H 2.6496 -0.4321 -2.0983
C -0.5375 -0.2941 -0.7535
C 0.9900 0.6012 1.6028

Harmonic vibrations (cm^-1): 62, 83, 116, 149, 200, 225, 237, 278, 301, 333, 366, 422, 464, 474, 520, 567, 585, 701, 718, 774, 835, 849, 902, 944, 954, 992, 1026, 1062, 1080, 1120, 1128, 1161, 1167, 1200, 1224, 1257, 1279, 1309, 1318, 1326, 1345, 1354, 1389, 1403, 1417, 1429, 1479, 1494, 1506, 1508, 1511, 1788, 3002, 3026, 3032, 3034, 3037, 3052, 3084, 3100, 3108, 3116, 3124
Zero-point energy: 115.9 kcal/mol
Entropy at 298.15 K (vibrations below 60 cm^-1 counted as 60): 434.8 J/(mol K)
Rotational constants (GHz): 1.460, 0.694, 0.536